Enthalpies of isomers of C14H14N4O5, computed (gas phase, 298.15 K, from a machine-learned potential, ±0.3 kcal/mol)

| isomer | enthalpy above the lowest of these (kcal/mol) |
| --- | --- |
| COc1nc(O)ncc1Cc1cc([N+](=O)[O-])cc(/C=N\O)c1C | 1.7 |
| COc1nc(O)ncc1Cc1cc([N+](=O)[O-])cc(/C=N/O)c1C | 0.0 |